## Bond strengths, calculated (isolated molecules, 298.15 K, machine-learned potential, ±2 kJ/mol)

### CSc1csc(Br)n1

{"bond": "C-H", "radicals_formed": "CSc1[c]sc(Br)n1 + hydrogen atom, [H]", "bond_dissociation_enthalpy_kj_per_mol": 498.9}
{"bond": "C-H", "radicals_formed": "[CH2]Sc1csc(Br)n1 + hydrogen atom, [H]", "bond_dissociation_enthalpy_kj_per_mol": 397.0}
{"bond": "C-S", "radicals_formed": "C[S] + Brc1n[c]cs1", "bond_dissociation_enthalpy_kj_per_mol": 370.4}
{"bond": "C-Br", "radicals_formed": "CSc1cs[c]n1 + bromine atom, [Br]", "bond_dissociation_enthalpy_kj_per_mol": 326.6}
{"bond": "C-S", "radicals_formed": "methyl radical, [CH3] + [S]c1csc(Br)n1", "bond_dissociation_enthalpy_kj_per_mol": 282.4}

### c1cnc2ccsc2c1

{"bond": "C-H", "radicals_formed": "[c]1csc2cccnc12 + hydrogen atom, [H]", "bond_dissociation_enthalpy_kj_per_mol": 489.8}
{"bond": "C-H", "radicals_formed": "[c]1cc2ncccc2s1 + hydrogen atom, [H]", "bond_dissociation_enthalpy_kj_per_mol": 489.4}
{"bond": "C-H", "radicals_formed": "[c]1cnc2ccsc2c1 + hydrogen atom, [H]", "bond_dissociation_enthalpy_kj_per_mol": 475.6}
{"bond": "C-H", "radicals_formed": "[c]1ccnc2ccsc12 + hydrogen atom, [H]", "bond_dissociation_enthalpy_kj_per_mol": 470.6}
{"bond": "C-H", "radicals_formed": "[c]1ccc2sccc2n1 + hydrogen atom, [H]", "bond_dissociation_enthalpy_kj_per_mol": 449.3}

### C=Cn1cnc(OC)n1

{"bond": "C-H", "radicals_formed": "C=Cn1[c]nc(OC)n1 + hydrogen atom, [H]", "bond_dissociation_enthalpy_kj_per_mol": 495.2}
{"bond": "C-H", "radicals_formed": "[CH]=Cn1cnc(OC)n1 + hydrogen atom, [H]", "bond_dissociation_enthalpy_kj_per_mol": 478.2}
{"bond": "C-H", "radicals_formed": "C=[C]n1cnc(OC)n1 + hydrogen atom, [H]", "bond_dissociation_enthalpy_kj_per_mol": 473.5}
{"bond": "C-O", "radicals_formed": "C=Cn1cn[c]n1 + methoxy radical, C[O]", "bond_dissociation_enthalpy_kj_per_mol": 465.6}
{"bond": "C-H", "radicals_formed": "[CH2]Oc1ncn(C=C)n1 + hydrogen atom, [H]", "bond_dissociation_enthalpy_kj_per_mol": 415.2}
{"bond": "C-N", "radicals_formed": "vinyl radical, [CH]=C + COC1=N[N]C=N1", "bond_dissociation_enthalpy_kj_per_mol": 412.4}
{"bond": "C-O", "radicals_formed": "C=Cn1cnc([O])n1 + methyl radical, [CH3]", "bond_dissociation_enthalpy_kj_per_mol": 281.8}